Calculated reaction enthalpies from bond strengths (gas phase, 298.15 K, bond dissociation enthalpies in kJ/mol, from a machine-learned potential, ±2 kJ/mol)

CN(C)c1ncccc1N + S → NS + CN(C)c1ccccn1; broken N-C in CN(C)c1ncccc1N 424.1, S-H in S 380.5; formed N-S in NS 278.6, C-H in CN(C)c1ccccn1 464.8; ΔH 804.6 - 743.4 = 61.2 kJ/mol

COC(=O)c1cccc(C(=O)OCN)c1 + Cl → COC(=O)Cl + NCOC(=O)c1ccccc1; broken C-C in COC(=O)c1cccc(C(=O)OCN)c1 450.9, Cl-H in Cl 431.1; formed C-Cl in COC(=O)Cl 359.7, C-H in NCOC(=O)c1ccccc1 466.3; ΔH 882.0 - 826.0 = 56.0 kJ/mol